## Geometry, calculated (isolated molecules, Å, at the energy minimum)

21
C6H10N2O3
H -2.02 -0.12 0.85
N 1.23 -0.93 2.98
H 1.69 -0.29 3.60
C -0.42 -1.48 1.28
C 0.48 1.82 -1.56
H -0.37 1.23 -3.43
C -1.43 -0.86 0.32
C 0.24 -0.45 2.18
H 1.51 -1.89 2.95
C -0.77 -0.25 -0.90
H -2.09 -1.64 -0.06
H -0.92 -2.19 1.93
H 1.14 0.44 -3.06
H -0.25 1.34 0.28
O -0.74 -0.83 -1.96
O -0.09 0.73 2.21
C 0.61 1.39 -3.00
O 0.95 2.85 -1.14
N -0.22 0.99 -0.68
H 1.14 2.17 -3.52
H 0.35 -2.03 0.74

Structure: CC(=O)NC(=O)CCC(N)=O